Reaction enthalpies from bond strengths, calculated (isolated molecules, 298.15 K, bond dissociation enthalpies in kcal/mol, ±0.5 kcal/mol)

O=C(O)CCCC(O)Cl + methane (C) → acetic acid (CC(=O)O) + CCCC(O)Cl
Broken: C-C in O=C(O)CCCC(O)Cl 93.6, C-H in methane (C) 104.7
Formed: C-C in acetic acid (CC(=O)O) 93.8, C-H in CCCC(O)Cl 101.2
ΔH = 198.3 - 195.0 = 3.3 kcal/mol

O=[N+]([O-])C(Cl)CCOC(F)(F)F + hydrogen chloride (Cl) → O=[N+]([O-])C(Cl)CC(Cl)OC(F)(F)F + hydrogen ([H][H])
Broken: C-H in O=[N+]([O-])C(Cl)CCOC(F)(F)F 99.1, Cl-H in hydrogen chloride (Cl) 103.0
Formed: C-Cl in O=[N+]([O-])C(Cl)CC(Cl)OC(F)(F)F 81.0, H-H in hydrogen ([H][H]) 104.1
ΔH = 202.1 - 185.1 = 17.0 kcal/mol

OC(Cl)CCc1ccc(Cl)cc1 + hydrogen peroxide (OO) → OC(O)Cl + OCCc1ccc(Cl)cc1
Broken: C-C in OC(Cl)CCc1ccc(Cl)cc1 89.5, O-O in hydrogen peroxide (OO) 50.1
Formed: C-O in OC(O)Cl 99.3, C-O in OCCc1ccc(Cl)cc1 95.5
ΔH = 139.6 - 194.8 = -55.2 kcal/mol

OCC(Cl)CCCl + hydrogen peroxide (OO) → water (O) + OOCC(Cl)CCCl
Broken: H-O in OCC(Cl)CCCl 106.6, O-O in hydrogen peroxide (OO) 50.1
Formed: H-O in water (O) 118.6, O-O in OOCC(Cl)CCCl 42.6
ΔH = 156.7 - 161.2 = -4.5 kcal/mol